Reaction enthalpies from bond strengths (computed, gas phase, 298.15 K, bond dissociation enthalpies in kcal/mol, ±0.5 kcal/mol)

CNc1ccc(N(C)C)cc1 + hydrogen peroxide, OO → CNO + CN(C)c1ccc(O)cc1; broken N-C in CNc1ccc(N(C)C)cc1 99.3, O-O in hydrogen peroxide, OO 50.1; formed N-O in CNO 63.0, C-O in CN(C)c1ccc(O)cc1 110.7; ΔH 149.4 - 173.7 = -24.3 kcal/mol

N#CC1CCCO1 + chlorine, ClCl → N#CC1CC(Cl)CO1 + hydrogen chloride, Cl; broken C-H in N#CC1CCCO1 98.3, Cl-Cl in chlorine, ClCl 57.8; formed C-Cl in N#CC1CC(Cl)CO1 81.8, H-Cl in hydrogen chloride, Cl 103.0; ΔH 156.1 - 184.8 = -28.7 kcal/mol